## Calculated electron affinities of radicals (gas phase, 298.15 K, ±2 kJ/mol)

radical,anion,electron affinity (kJ/mol)
[NH]C(=O)c1nc(C2CC2)co1,[NH-]C(=O)c1nc(C2CC2)co1,307
[O]C(=O)N1CCC(Cl)CC1=O,O=C([O-])N1CCC(Cl)CC1=O,366